Bond strengths of CC(C)CC(=S)C1CO1, calculated (gas phase, 298.15 K, ±0.02 eV):

bond: radicals formed, bond dissociation enthalpy (eV)
C-C: isopropyl radical (C[CH]C) + [CH2]C(=S)C1CO1, 3.042
C-H: CC(C)[CH]C(=S)C1CO1 + hydrogen atom ([H]), 3.570
C-H: CC(C)CC(=S)[C]1CO1 + hydrogen atom ([H]), 3.649
C-C: [CH2]C(C)C + S=[C]C1CO1, 3.751
C-C: methyl radical ([CH3]) + C[CH]CC(=S)C1CO1, 3.787
C-C: CC(C)C[C]=S + [CH]1CO1, 3.934
C-H: C[C](C)CC(=S)C1CO1 + hydrogen atom ([H]), 4.159
C-H: [CH2]C(C)CC(=S)C1CO1 + hydrogen atom ([H]), 4.433
C-H: CC(C)CC(=S)C1[CH]O1 + hydrogen atom ([H]), 4.504